# Isomers, computed (gas phase, 298.15 K)

## C9H8BrF (±0.9 kJ/mol)

| isomer | relative enthalpy (kJ/mol) |
| --- | --- |
| C/C(=C/Br)c1ccc(F)cc1 | 4 |
| C/C(=C\Br)c1ccc(F)cc1 | 0 |

## C10H10F2O (±1 kJ/mol)

| isomer | relative enthalpy (kJ/mol) |
| --- | --- |
| Fc1ccc([C@@H](F)C[C@H]2CO2)cc1 | 0 |
| Fc1ccc([C@@H](F)C[C@@H]2CO2)cc1 | 0 |

## C7H10N2S (±1.9 kJ/mol)

| isomer | relative enthalpy (kJ/mol) |
| --- | --- |
| CSc1cncc(CN)c1 | 32 |
| CCc1cnc(SC)cn1 | 19 |
| Cn1cnc2c1CCSC2 | 0 |